# Proton affinities, calculated (gas phase, 298.15 K, ±0.02 eV)

## C#CC1CCCC(C)N1

ion formed	atom	proton affinity (eV)
C#CC1CCCC(C)[NH2+]1	N	9.871

## CC(=O)SCc1ccc(C(F)(F)F)cc1

ion formed	atom	proton affinity (eV)
CC(=[OH+])SCc1ccc(C(F)(F)F)cc1	O	8.647
CC(=O)[SH+]Cc1ccc(C(F)(F)F)cc1	S	8.100